Calculated positions (Å), relaxed molecules. Atoms in no particular order

atom x y z
H1 0.759 -2.499 -1.185
H2 -2.697 -1.716 1.553
H3 -0.565 -1.325 -1.283
H4 -0.092 -0.012 2.539
S5 0.209 -1.751 0.956
H6 2.109 2.640 -2.290
H7 -2.735 -0.627 2.983
C8 2.157 1.634 -1.904
C9 -2.908 -0.715 1.914
S10 3.049 -0.571 -0.972
C11 -0.213 -0.086 1.459
C12 3.323 1.018 -1.552
S13 -1.874 0.439 1.069
H14 -3.926 -0.421 1.670
C15 1.021 0.802 -1.701
H16 0.000 1.091 -1.897
O17 -2.078 0.270 -0.343
H18 4.325 1.408 -1.604
C19 0.409 -1.525 -0.845
O20 -2.054 1.731 1.663
C21 1.350 -0.432 -1.205
H22 0.431 0.651 0.975

Bonds of each atom but hydrogen, with their lengths:
S5: C11 1.790, C19 1.826
C8: H6 1.079, C12 1.365, C15 1.423
C9: H2 1.085, H7 1.086, S13 1.765, H14 1.087
S10: C12 1.714, C21 1.721
C11: H4 1.089, S5 1.790, S13 1.785, H22 1.092
C12: C8 1.365, S10 1.714, H18 1.076
S13: C9 1.765, C11 1.785, O17 1.437, O20 1.433
C15: C8 1.423, H16 1.079, C21 1.370
O17: S13 1.437
C19: H1 1.089, H3 1.087, S5 1.826, C21 1.487
O20: S13 1.433
C21: S10 1.721, C15 1.370, C19 1.487

Double bonds: S13=O17, S13=O20
Aromatic bonds: C8:C12, C8:C15, S10:C12, S10:C21, C15:C21

SMILES: CS(=O)(=O)CSCc1cccs1

Atoms in the order of the SMILES: C9, S13, O17, O20, C11, S5, C19, C21, C15, C8, C12, S10


atom x y z
H1 0.326 1.622 1.557
H2 3.205 -1.433 -1.061
H3 -1.087 2.312 0.761
O4 -3.411 0.831 0.592
C5 -0.497 1.403 0.878
H6 -0.736 0.700 -1.171
C7 0.055 0.978 -0.474
C8 2.289 -1.720 -1.569
H9 2.481 -1.950 -2.610
O10 1.449 -0.631 0.660
H11 -0.807 -0.582 1.700
H12 -1.783 0.709 2.473
H13 0.590 1.807 -0.940
O14 -2.449 -1.026 0.015
N15 -2.506 0.013 0.657
H16 1.850 -2.575 -1.062
C17 -1.354 0.341 1.547
O18 1.364 -0.626 -1.582
C19 1.020 -0.174 -0.371

Bonds of each atom but hydrogen, with their lengths:
O4: N15 1.222
C5: H1 1.089, H3 1.090, C7 1.521, C17 1.520
C7: C5 1.521, H6 1.090, H13 1.091, C19 1.506
C8: H2 1.086, H9 1.083, H16 1.087, O18 1.433
O10: C19 1.207
O14: N15 1.223
N15: O4 1.222, O14 1.223, C17 1.492
C17: C5 1.520, H11 1.084, H12 1.085, N15 1.492
O18: C8 1.433, C19 1.338
C19: C7 1.506, O10 1.207, O18 1.338

Double bonds: O4=N15, O10=C19

SMILES: COC(=O)CCC[N+](=O)[O-]

Atoms in the order of the SMILES: C8, O18, C19, O10, C7, C5, C17, N15, O4, O14


atom x y z
F1 2.795 -4.440 3.558
H2 0.602 0.933 0.946
H3 3.415 -1.976 3.125
C4 -1.181 1.292 -0.290
H5 2.019 -0.376 1.859
C6 -1.846 2.270 0.658
C7 -0.459 1.996 -1.420
C8 -0.428 -0.890 0.698
H9 -0.471 0.228 -2.697
H10 0.520 -5.046 2.496
C11 0.447 -1.793 1.451
C12 -1.289 2.754 -2.480
H13 -1.977 0.657 -0.697
C14 0.124 1.131 -2.558
H15 0.306 2.659 -1.011
O16 -1.656 3.462 0.650
H17 -1.301 -1.357 0.252
H18 -2.271 2.295 -2.602
C19 -0.298 2.239 -3.548
H20 0.509 2.950 -3.710
C21 -0.253 0.424 0.512
C22 0.828 -4.022 2.347
C23 0.047 -3.119 1.637
H24 -0.897 -3.449 1.221
H25 -0.700 1.932 -4.511
H26 -2.520 1.811 1.404
C27 1.674 -1.391 1.994
C28 2.028 -3.581 2.869
C29 2.468 -2.277 2.704
H30 -1.408 3.826 -2.354
H31 1.175 0.855 -2.506

Bonds of each atom but hydrogen, with their lengths:
F1: C28 1.342
C4: C6 1.516, C7 1.515, H13 1.097, C21 1.503
C6: C4 1.516, O16 1.207, H26 1.105
C7: C4 1.515, C12 1.545, C14 1.544, H15 1.092
C8: C11 1.466, H17 1.086, C21 1.339
C11: C8 1.466, C23 1.397, C27 1.401
C12: C7 1.545, H18 1.091, C19 1.545, H30 1.086
C14: C7 1.544, H9 1.090, C19 1.545, H31 1.088
O16: C6 1.207
C19: C12 1.545, C14 1.545, H20 1.088, H25 1.088
C21: H2 1.086, C4 1.503, C8 1.339
C22: H10 1.080, C23 1.389, C28 1.381
C23: C11 1.397, C22 1.389, H24 1.083
C27: H5 1.080, C11 1.401, C29 1.385
C28: F1 1.342, C22 1.381, C29 1.386
C29: H3 1.079, C27 1.385, C28 1.386

Double bonds: C6=O16, C8=C21
Aromatic bonds: C11:C23, C11:C27, C22:C23, C22:C28, C27:C29, C28:C29

C4 [C@H]: H13, C21, C7 anticlockwise seen from C6
C21=C8 E: C4 and C11 on opposite sides

SMILES: O=C[C@H](/C=C/c1ccc(F)cc1)C1CCC1

Atoms in the order of the SMILES: O16, C6, C4, C21, C8, C11, C27, C29, C28, F1, C22, C23, C7, C14, C19, C12


atom x y z
H1 2.665 -3.195 -1.315
H2 3.021 -3.118 0.412
H3 1.355 -1.384 -2.405
H4 2.157 -1.267 1.790
H5 -0.298 0.422 -2.141
C6 1.168 -0.970 -1.424
N7 -3.482 2.058 0.546
H8 -2.386 0.518 1.434
F9 -0.755 2.499 1.187
H10 -2.709 0.328 -0.316
C11 -1.074 1.646 0.141
C12 2.918 -2.526 -0.495
C13 -0.020 0.591 -0.019
C14 0.677 0.108 1.085
O15 -4.193 2.062 1.535
C16 1.616 -0.903 0.927
C17 1.876 -1.457 -0.326
H18 -1.166 2.255 -0.758
C19 0.233 0.047 -1.275
O20 -3.578 2.820 -0.404
H21 3.890 -2.084 -0.713
C22 -2.410 1.017 0.471
H23 0.494 0.534 2.061

Bonds of each atom but hydrogen, with their lengths:
C6: H3 1.081, C17 1.394, C19 1.390
N7: O15 1.218, O20 1.222, C22 1.496
F9: C11 1.387
C11: F9 1.387, C13 1.500, H18 1.090, C22 1.513
C12: H1 1.088, H2 1.088, C17 1.502, H21 1.090
C13: C11 1.500, C14 1.392, C19 1.392
C14: C13 1.392, C16 1.389, H23 1.081
O15: N7 1.218
C16: H4 1.082, C14 1.389, C17 1.394
C17: C6 1.394, C12 1.502, C16 1.394
C19: H5 1.083, C6 1.390, C13 1.392
O20: N7 1.222
C22: N7 1.496, H8 1.085, H10 1.088, C11 1.513

Double bond: N7=O15
Aromatic bonds: C6:C17, C6:C19, C13:C14, C13:C19, C14:C16, C16:C17

C11 [C@H]: H18, F9, C22 anticlockwise seen from C13

SMILES: Cc1ccc([C@H](F)C[N+](=O)[O-])cc1

Atoms in the order of the SMILES: C12, C17, C6, C19, C13, C11, F9, C22, N7, O15, O20, C14, C16


atom x y z
H1 3.475 -1.087 -0.130
C2 1.168 -0.011 0.429
C3 -0.305 -0.001 0.404
C4 3.440 -0.776 -2.269
H5 -5.178 -0.035 0.098
H6 -0.429 0.526 2.421
H7 3.007 -1.764 -2.465
C8 -4.461 0.161 0.873
C9 -4.577 0.509 2.179
H10 -2.929 0.884 3.667
O11 1.663 -0.333 -0.780
O12 -3.157 0.050 0.514
C13 -0.985 0.297 1.521
N14 3.004 0.257 -3.200
H15 -5.494 0.662 2.717
O16 1.860 0.228 1.389
H17 4.524 -0.871 -2.336
C18 -2.416 0.336 1.624
H19 1.996 0.338 -3.167
H20 -0.800 -0.238 -0.524
C21 3.098 -0.373 -0.860
H22 3.492 0.615 -0.628
C23 -3.243 0.623 2.672
H24 3.247 0.005 -4.149

Bonds of each atom but hydrogen, with their lengths:
C2: C3 1.473, O11 1.346, O16 1.207
C3: C2 1.473, C13 1.341, H20 1.078
C4: H7 1.096, N14 1.457, H17 1.090, C21 1.505
C8: H5 1.074, C9 1.357, O12 1.357
C9: C8 1.357, H15 1.074, C23 1.427
O11: C2 1.346, C21 1.438
O12: C8 1.357, C18 1.365
C13: C3 1.341, H6 1.082, C18 1.435
N14: C4 1.457, H19 1.012, H24 1.012
O16: C2 1.207
C18: O12 1.365, C13 1.435, C23 1.366
C21: H1 1.088, C4 1.505, O11 1.438, H22 1.089
C23: C9 1.427, H10 1.076, C18 1.366

Double bonds: C2=O16, C3=C13
Aromatic bonds: C8:C9, C8:O12, C9:C23, O12:C18, C18:C23

C3=C13 E: C2 and C18 on opposite sides

SMILES: NCCOC(=O)/C=C/c1ccco1

Atoms in the order of the SMILES: N14, C4, C21, O11, C2, O16, C3, C13, C18, C23, C9, C8, O12


atom x y z
H1 1.289 2.737 -0.077
C2 -2.793 -0.376 -1.388
C3 1.910 2.327 0.718
O4 0.528 0.990 2.169
H5 -2.267 -0.429 -2.338
C6 -0.469 -1.182 -0.388
C7 0.697 -1.116 0.591
N8 2.204 -3.236 0.244
H9 1.983 3.042 1.531
H10 -3.219 -1.339 -1.113
O11 -1.020 1.407 -0.618
O12 1.477 0.048 0.353
H13 -0.106 -1.095 -1.414
H14 0.337 -1.103 1.620
H15 -3.577 0.376 -1.437
C16 1.567 -2.285 0.404
C17 1.228 1.094 1.200
S18 -1.653 0.167 -0.113
H19 -1.004 -2.124 -0.257
H20 2.890 2.094 0.310

Bonds of each atom but hydrogen, with their lengths:
C2: H5 1.087, H10 1.088, H15 1.087, S18 1.794
C3: H1 1.089, H9 1.085, C17 1.489, H20 1.087
O4: C17 1.200
C6: C7 1.524, H13 1.092, S18 1.816, H19 1.091
C7: C6 1.524, O12 1.421, H14 1.090, C16 1.469
N8: C16 1.156
O11: S18 1.481
O12: C7 1.421, C17 1.369
C16: C7 1.469, N8 1.156
C17: C3 1.489, O4 1.200, O12 1.369
S18: C2 1.794, C6 1.816, O11 1.481

Double bonds: O4=C17, O11=S18
Triple bond: N8#C16

C7 [C@H]: H14, C16, C6 anticlockwise seen from O12

SMILES: CC(=O)O[C@H](C#N)C[S@](C)=O

Atoms in the order of the SMILES: C3, C17, O4, O12, C7, C16, N8, C6, S18, C2, O11